Bonds broken and formed, calculated (isolated molecules, 298.15 K, bond dissociation enthalpies in kJ/mol, from a machine-learned potential, ±3 kJ/mol):

CC(=O)OCC(=O)c1cccc(C2CC2)c1 + ClCl (chlorine) → ClC1CC1 (chlorocyclopropane) + CC(=O)OCC(=O)c1cccc(Cl)c1; broken C-C in CC(=O)OCC(=O)c1cccc(C2CC2)c1 473.2, Cl-Cl in ClCl (chlorine) 242.0; formed C-Cl in ClC1CC1 (chlorocyclopropane) 383.8, C-Cl in CC(=O)OCC(=O)c1cccc(Cl)c1 403.4; ΔH 715.2 - 787.2 = -72.0 kJ/mol